Computed vibrations (isolated molecules, harmonic)

O=Cc1nc(Cl)nc(S(=O)(=O)c2cnno2)n1, C6H2ClN5O4S:

Harmonic vibrations (cm^-1): 14, 46, 55, 70, 98, 127, 152, 157, 167, 204, 250, 273, 301, 338, 368, 398, 459, 492, 561, 590, 599, 625, 674, 679, 686, 735, 820, 852, 874, 939, 970, 997, 1013, 1015, 1092, 1164, 1180, 1218, 1300, 1329, 1349, 1376, 1406, 1427, 1431, 1560, 1573, 1579, 1785, 3009, 3310
Zero-point energy: 62.5 kcal/mol
Entropy at 298.15 K (vibrations below 60 cm^-1 counted as 60): 518.4 J/(mol K)
Rotational constants (GHz): 0.615, 0.285, 0.215

C[C@@H]1CNCN[C@@H]1S(N)(=O)=O, C5H13N3O2S:

Harmonic vibrations (cm^-1): 69, 117, 168, 171, 208, 245, 262, 270, 296, 331, 381, 416, 456, 462, 481, 535, 592, 612, 650, 740, 803, 816, 885, 900, 924, 945, 966, 1032, 1048, 1086, 1131, 1140, 1151, 1167, 1188, 1219, 1242, 1298, 1315, 1328, 1358, 1381, 1384, 1403, 1414, 1419, 1494, 1497, 1501, 1508, 1521, 1523, 1590, 3013, 3022, 3040, 3055, 3064, 3107, 3111, 3115, 3123, 3503, 3528, 3530, 3644
Zero-point energy: 128.5 kcal/mol
Entropy at 298.15 K (vibrations below 60 cm^-1 counted as 60): 425.8 J/(mol K)
Rotational constants (GHz): 1.498, 0.920, 0.719

C[C@@H]1CNCN[C@H]1S(N)(=O)=O, C5H13N3O2S:

Harmonic vibrations (cm^-1): 60, 102, 155, 175, 207, 249, 263, 284, 332, 367, 386, 395, 447, 474, 496, 523, 577, 632, 677, 766, 806, 859, 886, 906, 923, 949, 993, 1022, 1077, 1099, 1114, 1123, 1155, 1176, 1182, 1197, 1229, 1276, 1320, 1328, 1364, 1370, 1388, 1401, 1410, 1425, 1484, 1487, 1495, 1504, 1508, 1511, 1600, 3014, 3027, 3035, 3042, 3050, 3091, 3103, 3123, 3154, 3478, 3518, 3523, 3638
Zero-point energy: 128.6 kcal/mol
Entropy at 298.15 K (vibrations below 60 cm^-1 counted as 60): 427.2 J/(mol K)
Rotational constants (GHz): 1.623, 0.783, 0.612

C=C[C@@H](S/C=C\C(=O)O)N(C)C, C8H13NO2S:

Harmonic vibrations (cm^-1): 38, 49, 61, 86, 98, 106, 148, 235, 249, 256, 274, 293, 325, 362, 382, 396, 434, 500, 551, 593, 669, 696, 711, 770, 811, 816, 881, 952, 953, 955, 969, 1022, 1054, 1074, 1122, 1142, 1157, 1192, 1200, 1205, 1256, 1305, 1321, 1325, 1377, 1422, 1441, 1461, 1468, 1490, 1506, 1511, 1525, 1621, 1685, 1772, 2971, 2975, 3058, 3076, 3085, 3121, 3132, 3142, 3162, 3176, 3219, 3237, 3780
Zero-point energy: 127.8 kcal/mol
Entropy at 298.15 K (vibrations below 60 cm^-1 counted as 60): 493.7 J/(mol K)
Rotational constants (GHz): 1.692, 0.389, 0.348

C[C@@H]1CNC[C@H](Oc2nccc3nccnc23)C1, C13H16N4O:

Harmonic vibrations (cm^-1): 31, 43, 70, 109, 154, 172, 185, 204, 230, 243, 284, 324, 353, 416, 424, 438, 454, 462, 472, 498, 524, 554, 601, 604, 644, 714, 766, 781, 809, 840, 860, 869, 890, 894, 918, 926, 944, 968, 985, 994, 1011, 1018, 1031, 1046, 1096, 1120, 1139, 1146, 1157, 1188, 1193, 1196, 1203, 1258, 1284, 1296, 1304, 1307, 1312, 1326, 1342, 1378, 1386, 1390, 1405, 1414, 1422, 1433, 1444, 1485, 1492, 1494, 1504, 1505, 1508, 1516, 1523, 1599, 1620, 1643, 2924, 2956, 3016, 3028, 3036, 3076, 3089, 3096, 3102, 3105, 3112, 3166, 3183, 3190, 3223, 3550
Zero-point energy: 178.2 kcal/mol
Entropy at 298.15 K (vibrations below 60 cm^-1 counted as 60): 505.1 J/(mol K)
Rotational constants (GHz): 1.000, 0.214, 0.194

CC(C)(c1nn[nH]c1S(=O)(=O)c1ccccc1)S(N)(=O)=O, C11H14N4O4S2:

Harmonic vibrations (cm^-1): 15, 34, 40, 54, 78, 111, 132, 149, 172, 195, 205, 222, 246, 258, 278, 280, 292, 303, 315, 326, 348, 352, 396, 402, 414, 431, 501, 516, 521, 549, 570, 588, 616, 625, 643, 664, 695, 718, 744, 750, 763, 774, 852, 899, 942, 944, 978, 992, 1014, 1016, 1020, 1038, 1044, 1086, 1100, 1104, 1121, 1136, 1165, 1179, 1187, 1189, 1203, 1216, 1218, 1240, 1317, 1326, 1328, 1350, 1377, 1379, 1406, 1428, 1480, 1482, 1492, 1497, 1507, 1517, 1521, 1570, 1572, 1632, 1636, 3050, 3060, 3128, 3148, 3150, 3167, 3192, 3199, 3205, 3215, 3219, 3521, 3613, 3646
Zero-point energy: 165.1 kcal/mol
Entropy at 298.15 K (vibrations below 60 cm^-1 counted as 60): 599.3 J/(mol K)
Rotational constants (GHz): 0.390, 0.258, 0.201